Conformers (computed, gas phase, atoms numbered as in the SMILES, hydrogens last, ±0.004 eV):

C[Si](C)(C)[C@H]1C[C@H](Oc2nnns2)C[C@@H](O)[C@@H](O)C1:

conformer	shape	energy above the lowest (eV)
1	C1-Si2-C5-C6 59°; C6-C7-O8-C9 -60°; C7-O8-C9-N10 -3°; C14-C15-O16-H36 178°; C15-C17-O18-H38 168°	0.000
2	C1-Si2-C5-C6 176°; C6-C7-O8-C9 77°; C7-O8-C9-N10 6°; C14-C15-O16-H36 -61°; C15-C17-O18-H38 -49°; hydrogen bond O18-H···O16 2.13 Å	0.002
3	C1-Si2-C5-C6 172°; C6-C7-O8-C9 158°; C7-O8-C9-N10 0°; C14-C15-O16-H36 -53°; C15-C17-O18-H38 -47°; hydrogen bond O18-H···O16 2.11 Å	0.009
4	C1-Si2-C5-C6 -56°; C6-C7-O8-C9 72°; C7-O8-C9-N10 7°; C14-C15-O16-H36 -55°; C15-C17-O18-H38 -53°	0.022
5	C1-Si2-C5-C6 173°; C6-C7-O8-C9 155°; C7-O8-C9-N10 -3°; C14-C15-O16-H36 52°; C15-C17-O18-H38 -76°	0.049

C[Si](C)(C)[C@H]1C[C@@H](Oc2nnns2)C[C@H](O)[C@H](O)C1:

conformer	shape	energy above the lowest (eV)
1	C1-Si2-C5-C6 51°; C6-C7-O8-C9 -165°; C7-O8-C9-N10 -2°; C14-C15-O16-H36 -10°; C15-C17-O18-H38 41°; hydrogen bond O16-H···N10 2.11 Å; hydrogen bond O18-H···O16 2.04 Å	0.000
2	C1-Si2-C5-C6 63°; C6-C7-O8-C9 -76°; C7-O8-C9-N10 -3°; C14-C15-O16-H36 52°; C15-C17-O18-H38 53°	0.089
3	C1-Si2-C5-C6 179°; C6-C7-O8-C9 -156°; C7-O8-C9-N10 1°; C14-C15-O16-H36 48°; C15-C17-O18-H38 52°	0.093
4	C1-Si2-C5-C6 -176°; C6-C7-O8-C9 -75°; C7-O8-C9-N10 -2°; C14-C15-O16-H36 -73°; C15-C17-O18-H38 163°	0.120
5	C1-Si2-C5-C6 168°; C6-C7-O8-C9 -77°; C7-O8-C9-N10 -3°; C14-C15-O16-H36 57°; C15-C17-O18-H38 48°; hydrogen bond O18-H···O16 2.16 Å	0.136

C=C[C@H](CF)S/C=C/NC(C)=O:

conformer	shape	energy above the lowest (eV)
1	C1-C2-C3-C4 -125°; C2-C3-C4-F5 67°; C2-C3-S6-C7 -169°; C3-S6-C7-C8 -121°; C7-C8-N9-C10 -178°	0.000
2	C1-C2-C3-C4 -135°; C2-C3-C4-F5 62°; C2-C3-S6-C7 -72°; C3-S6-C7-C8 102°; C7-C8-N9-C10 179°	0.001
3	C1-C2-C3-C4 -128°; C2-C3-C4-F5 -58°; C2-C3-S6-C7 -63°; C3-S6-C7-C8 -120°; C7-C8-N9-C10 -178°	0.005
4	C1-C2-C3-C4 13°; C2-C3-C4-F5 175°; C2-C3-S6-C7 -155°; C3-S6-C7-C8 121°; C7-C8-N9-C10 178°	0.019
5	C1-C2-C3-C4 -133°; C2-C3-C4-F5 -60°; C2-C3-S6-C7 -74°; C3-S6-C7-C8 101°; C7-C8-N9-C10 177°	0.035